Computed tautomeric equilibria (isolated molecules, 298.15 K, ±0.3 kcal/mol)

tautomer A,tautomer B,ΔH (A to B) (kcal/mol),ΔG (A to B) (kcal/mol)
CCC(O)=COC,CCC(=O)COC,-7.7,-8.1
CC=C(O)COC,CCC(=O)COC,-8.3,-9.0